Calculated electron affinities of radicals (gas phase, 298.15 K, from a machine-learned potential, ±1.9 kJ/mol)

radical: anion | electron affinity (kJ/mol)
COCC=C[CH]C#N: COCC=C[CH-]C#N | 180.6
COCC=CC([NH])=O: COCC=CC([NH-])=O | 287.2